Calculated bond lengths and angles (gas phase, atoms numbered as in the SMILES, hydrogens last)

**NC(=O)[C@@H]1CCC[C@]2(/C=N/O)CC[C@@H](CCc3cnc[nH]3)C[C@@H]12**

| bond | length (Å) |
| --- | --- |
| N1-C2 | 1.366 |
| C2=O3 | 1.217 |
| C2-C4 | 1.518 |
| C4-C5 | 1.531 |
| C5-C6 | 1.524 |
| C6-C7 | 1.524 |
| C7-C8 | 1.538 |
| C8-C9 | 1.507 |
| C9=N10 | 1.272 |
| N10-O11 | 1.415 |
| C8-C12 | 1.537 |
| C12-C13 | 1.524 |
| C13-C14 | 1.531 |
| C14-C15 | 1.533 |
| C15-C16 | 1.537 |
| C16-C17 | 1.493 |
| C17:C18 | 1.370 |
| C18:N19 | 1.378 |
| N19:C20 | 1.312 |
| C20:N21 | 1.360 |
| C14-C22 | 1.529 |
| C22-C23 | 1.527 |
| C23-C4 | 1.538 |
| C23-C8 | 1.542 |
| N21:C17 | 1.376 |

| angle | value (degrees) |
| --- | --- |
| N1-C2-O3 | 121.4 |
| N1-C2-C4 | 116.1 |
| O3-C2-C4 | 122.4 |
| C2-C4-C5 | 112.8 |
| C2-C4-C23 | 110.6 |
| C5-C4-C23 | 110.5 |
| C4-C5-C6 | 110.9 |
| C5-C6-C7 | 110.7 |
| C6-C7-C8 | 112.3 |
| C7-C8-C9 | 107.1 |
| C7-C8-C12 | 109.7 |
| C7-C8-C23 | 109.6 |
| C9-C8-C12 | 106.8 |
| C9-C8-C23 | 115.9 |

**NC(=O)[C@@H]1CCC[C@@]2(Cl)CCC[C@@H](/C=N/c3ncn(B(O)O)n3)[C@H]12**

| bond | length (Å) |
| --- | --- |
| N1-C2 | 1.356 |
| C2=O3 | 1.218 |
| C2-C4 | 1.538 |
| C4-C5 | 1.531 |
| C5-C6 | 1.524 |
| C6-C7 | 1.520 |
| C7-C8 | 1.525 |
| C8-Cl9 | 1.814 |
| C8-C10 | 1.525 |
| C10-C11 | 1.519 |
| C11-C12 | 1.521 |
| C12-C13 | 1.534 |
| C13-C14 | 1.493 |
| C14=N15 | 1.275 |
| N15-C16 | 1.393 |
| C16:N17 | 1.365 |
| N17:C18 | 1.311 |
| C18:N19 | 1.353 |
| N19-B20 | 1.464 |
| B20-O21 | 1.351 |
| B20-O22 | 1.348 |
| N19:N23 | 1.369 |
| C13-C24 | 1.540 |
| C24-C4 | 1.550 |
| C24-C8 | 1.536 |
| N23:C16 | 1.320 |

| angle | value (degrees) |
| --- | --- |
| N1-C2-O3 | 121.7 |
| N1-C2-C4 | 116.5 |
| O3-C2-C4 | 121.8 |
| C2-C4-C5 | 109.8 |
| C2-C4-C24 | 118.3 |
| C5-C4-C24 | 109.0 |
| C4-C5-C6 | 112.3 |
| C5-C6-C7 | 111.0 |
| C6-C7-C8 | 113.5 |
| C7-C8-Cl9 | 108.3 |
| C7-C8-C10 | 110.2 |
| C7-C8-C24 | 110.4 |
| Cl9-C8-C10 | 107.1 |
| Cl9-C8-C24 | 109.5 |

**NC(=O)[C@@H]1CCC[C@@]2(Cl)CCC[C@@H](/C=N\c3ncn(B(O)O)n3)[C@H]12**

| bond | length (Å) |
| --- | --- |
| N1-C2 | 1.374 |
| C2=O3 | 1.213 |
| C2-C4 | 1.526 |
| C4-C5 | 1.531 |
| C5-C6 | 1.523 |
| C6-C7 | 1.519 |
| C7-C8 | 1.524 |
| C8-Cl9 | 1.816 |
| C8-C10 | 1.526 |
| C10-C11 | 1.520 |
| C11-C12 | 1.521 |
| C12-C13 | 1.541 |
| C13-C14 | 1.508 |
| C14=N15 | 1.274 |
| N15-C16 | 1.390 |
| C16:N17 | 1.369 |
| N17:C18 | 1.312 |
| C18:N19 | 1.350 |
| N19-B20 | 1.463 |
| B20-O21 | 1.348 |
| B20-O22 | 1.352 |
| N19:N23 | 1.374 |
| C13-C24 | 1.536 |
| C24-C4 | 1.550 |
| C24-C8 | 1.540 |
| N23:C16 | 1.319 |

| angle | value (degrees) |
| --- | --- |
| N1-C2-O3 | 121.3 |
| N1-C2-C4 | 114.5 |
| O3-C2-C4 | 124.1 |
| C2-C4-C5 | 110.7 |
| C2-C4-C24 | 116.9 |
| C5-C4-C24 | 110.3 |
| C4-C5-C6 | 113.1 |
| C5-C6-C7 | 110.5 |
| C6-C7-C8 | 113.1 |
| C7-C8-Cl9 | 107.7 |
| C7-C8-C10 | 110.3 |
| C7-C8-C24 | 110.9 |
| Cl9-C8-C10 | 107.1 |
| Cl9-C8-C24 | 110.3 |